**Conformers, computed (isolated molecules, atoms numbered as in the SMILES, hydrogens last, ±0.1 kcal/mol)**

C#CCc1cc([S@@](C)=O)on1:

| conformer | shape | ΔE (kcal/mol) |
| --- | --- | --- |
| 1 | C2-C3-C4-C5 47°; C5-C6-S7-C8 -120° | 0.00 |
| 2 | C2-C3-C4-C5 -48°; C5-C6-S7-C8 -122° | 0.05 |

C#CCc1cc(SC)on1:

| conformer | shape | ΔE (kcal/mol) |
| --- | --- | --- |
| 1 | C2-C3-C4-C5 45°; C5-C6-S7-C8 -172° | 0.00 |
| 2 | C2-C3-C4-C5 -45°; C5-C6-S7-C8 -177° | 0.01 |
| 3 | C2-C3-C4-C5 -50°; C5-C6-S7-C8 151° | 0.03 |
| 4 | C2-C3-C4-C5 43°; C5-C6-S7-C8 -1° | 0.04 |
| 5 | C2-C3-C4-C5 44°; C5-C6-S7-C8 156° | 0.06 |

C#Cc1cc(C(=C)C)on1:

| conformer | shape | ΔE (kcal/mol) |
| --- | --- | --- |
| 1 | C4-C5-C6-C7 -180° | 0.00 |
| 2 | C4-C5-C6-C7 -1° | 0.96 |

C#Cc1cc(C(N)=O)on1:

| conformer | shape | ΔE (kcal/mol) |
| --- | --- | --- |
| 1 | C4-C5-C6-N7 180°; C5-C6-N7-H13 -179° | 0.00 |
| 2 | C4-C5-C6-N7 0°; C5-C6-N7-H13 178° | 4.46 |

C#Cc1cc(C=C)on1:

| conformer | shape | ΔE (kcal/mol) |
| --- | --- | --- |
| 1 | C4-C5-C6-C7 -180° | 0.00 |
| 2 | C4-C5-C6-C7 0° | 0.79 |

C#Cc1cc(C=O)on1:

| conformer | shape | ΔE (kcal/mol) |
| --- | --- | --- |
| 1 | C4-C5-C6-O7 0° | 0.00 |
| 2 | C4-C5-C6-O7 -180° | 1.38 |